Electron affinities of radicals, computed (gas phase, 298.15 K, from a machine-learned potential, ±3 kJ/mol):

radical,anion,electron affinity (kJ/mol)
COc1ccc(-c2ccnc([O])c2)cc1,COc1ccc(-c2ccnc([O-])c2)cc1,268.4